Computed deprotonation enthalpies of O=C(NC12CCCC(B(O)O)CCC1c1cc[nH]c12)c1cc[nH]c1 (gas phase, 298.15 K, ±3 kJ/mol):

ion formed: atom; deprotonation enthalpy (kJ/mol)
O=C(NC12CCCC(B([O-])O)CCC1c1cc[nH]c12)c1cc[nH]c1: O; 1406.1
O=C(NC12CCCC(B(O)O)CCC1c1cc[nH]c12)c1cc[n-]c1: N; 1450.8
O=C([N-]C12CCCC(B(O)O)CCC1c1cc[nH]c12)c1cc[nH]c1: N; 1474.7
O=C(NC12CCCC(B(O)O)CCC1c1cc[n-]c12)c1cc[nH]c1: N; 1487.9